## Computed deprotonation enthalpies of N#Cc1cccc(C(=O)NCCl)c1 (gas phase, 298.15 K, from a machine-learned potential, ±0.6 kcal/mol)

| ion formed | atom | deprotonation enthalpy (kcal/mol) |
| --- | --- | --- |
| N#Cc1cccc(C(=O)[N-]CCl)c1 | N | 333.3 |